Computed enthalpies of isomers (isolated molecules, 298.15 K):

C12H18N6O2 (±4 kJ/mol):

isomer                                                enthalpy above the lowest of these (kJ/mol)
Cc1[nH]nnc1C(=O)N(CN[C@@H]1CC[C@H]1C=O)[C@@H]1CN1     270.3
C=Cc1nccc(NC(=O)N[C@@H]2C[C@H](OC)NCN2)n1             0.0
CN(N)c1cncc(NC(=O)N[C@@H]2CCNC2)c1C=O                 100.5
C=Cn1cnnc1[C@@H](N[C@@H]1CCN[C@@H]2N[C@@H]21)C(=O)OC  220.7

C9H12FNO (±0.9 kJ/mol):

isomer                  enthalpy above the lowest of these (kJ/mol)
CC(=O)N/C=C/C=C\C=C/CF  13.3
CC(=O)N/C=C/C=C/C=C\CF  6.9
CC(=O)N/C=C/C=C/C=C/CF  0.0
CC(=O)N/C=C/C=C\C=C\CF  5.5

C9H13N3O3S (±1.1 kJ/mol):

isomer                                enthalpy above the lowest of these (kJ/mol)
CO[C@@H]1CCC[C@@H]1S(=O)(=O)c1ncncn1  9.6
CO[C@@H]1CCC[C@H]1S(=O)(=O)c1ncncn1   0.0

C7H17NSi (±0.8 kJ/mol):

isomer                 enthalpy above the lowest of these (kJ/mol)
C/C(=C/[Si](C)(C)C)CN  2.2
C/C(=C\[Si](C)(C)C)CN  0.0

C10H13NO2 (±2 kJ/mol):

isomer                       enthalpy above the lowest of these (kJ/mol)
CC(=O)Oc1ccc(C2CCC2)[nH]1    158.1
COC[C@@H](CC=O)c1ccncc1      181.8
C[C@@H](Cc1ccc(N)cc1)C(=O)O  0.0
C=C[C@@H](OC(=O)CC#N)C1CCC1  227.9
NCCOC(=O)Cc1ccccc1           66.5
NC(=O)COCCc1ccccc1           63.9

C6H10N2O4S (±1 kJ/mol):

isomer                        enthalpy above the lowest of these (kJ/mol)
CC(=O)N/C=N/C(=O)CS(C)(=O)=O  9.0
CC(=O)N/C=N\C(=O)CS(C)(=O)=O  0.0

C11H20F2N4O (±1.2 kJ/mol):

isomer                                              enthalpy above the lowest of these (kJ/mol)
C[C@@]1(NO)CN[C@@H](/C=N\[C@H]2CNC[C@@H]2C(F)F)C1   13.8
C[C@@]1(NO)CN[C@@H](/C=N/[C@@H]2CNC[C@H]2C(F)F)C1   0.0
C[C@@]1(NO)CN[C@@H](/C=N/[C@@H]2CNC[C@@H]2C(F)F)C1  10.7
C[C@@]1(NO)CN[C@@H](/C=N/[C@H]2CNC[C@H]2C(F)F)C1    7.1

C9H9F3N2O (±3 kJ/mol):

isomer                        enthalpy above the lowest of these (kJ/mol)
FC(F)(F)O[C@@H]1CCc2ccnnc2C1  153.3
CCc1cc(C(F)(F)F)cc(C(N)=O)n1  0.0
O=C(C1CCC1)n1ccnc1C(F)(F)F    185.0
NCc1ccc(C(N)=O)c(C(F)(F)F)c1  37.1